Conformers, computed (isolated molecules, atoms numbered as in the SMILES, hydrogens last, machine-learned potential, ±0.1 kcal/mol)

**CC(=O)OC(N)(N)[C@H]1Cc2cn[nH]c2[C@H](Cl)[C@]1(O)C(=O)O**

conformer: shape | ΔE (kcal/mol)
- 1: C1-C2-O4-C5 177°; C2-O4-C5-N6 64°; O4-C5-N6-H25 -168°; O4-C5-N7-H27 -61°; O4-C5-C8-C9 -176°; hydrogen bond N6-H···O3 2.12 Å; hydrogen bond O18-H···N6 1.82 Å; hydrogen bond O21-H···O18 1.87 Å | 0.00
- 2: C1-C2-O4-C5 176°; C2-O4-C5-N6 -58°; O4-C5-N6-H25 -157°; O4-C5-N7-H27 76°; O4-C5-C8-C9 48°; hydrogen bond O18-H···N7 1.84 Å; hydrogen bond O21-H···O18 1.88 Å | 1.57
- 3: C1-C2-O4-C5 -166°; C2-O4-C5-N6 -55°; O4-C5-N6-H25 71°; O4-C5-N7-H27 -155°; O4-C5-C8-C9 57°; hydrogen bond N6-H···O3 2.19 Å; hydrogen bond N7-H···O20 2.20 Å; hydrogen bond O18-H···N6 1.83 Å; hydrogen bond O21-H···O18 1.89 Å | 2.23
- 4: C1-C2-O4-C5 -180°; C2-O4-C5-N6 -62°; O4-C5-N6-H25 64°; O4-C5-N7-H27 167°; O4-C5-C8-C9 52°; hydrogen bond N6-H···O3 2.26 Å; hydrogen bond N7-H···O18 2.01 Å; hydrogen bond N7-H···O3 2.21 Å; hydrogen bond O21-H···O18 1.95 Å | 3.15

**CC(=O)OC(N)(N)[C@H]1Cc2cn[nH]c2[C@H](Cl)[C@@]1(O)C(=O)O**

- 1: C1-C2-O4-C5 180°; C2-O4-C5-N6 -58°; O4-C5-N6-H25 -79°; O4-C5-N7-H27 -74°; O4-C5-C8-C9 47°; hydrogen bond N6-H···O20 2.11 Å; hydrogen bond N6-H···O3 2.19 Å; hydrogen bond O18-H···N7 1.82 Å | 0.00
- 2: C1-C2-O4-C5 174°; C2-O4-C5-N6 -58°; O4-C5-N6-H25 -150°; O4-C5-N7-H27 46°; O4-C5-C8-C9 62°; hydrogen bond N6-H···O20 1.93 Å; hydrogen bond N7-H···O3 2.28 Å; hydrogen bond O18-H···N7 1.76 Å | 0.04
- 3: C1-C2-O4-C5 177°; C2-O4-C5-N6 -59°; O4-C5-N6-H25 61°; O4-C5-N7-H27 -69°; O4-C5-C8-C9 -82°; hydrogen bond N6-H···O18 2.03 Å; hydrogen bond N7-H···O3 2.21 Å; hydrogen bond O18-H···O20 1.92 Å | 2.30
- 4: C1-C2-O4-C5 176°; C2-O4-C5-N6 175°; O4-C5-N6-H25 -180°; O4-C5-N7-H27 56°; O4-C5-C8-C9 158°; hydrogen bond N7-H···O3 2.21 Å; hydrogen bond O18-H···O20 1.95 Å; hydrogen bond O21-H···N6 1.86 Å | 3.13
- 5: C1-C2-O4-C5 -179°; C2-O4-C5-N6 63°; O4-C5-N6-H25 -68°; O4-C5-N7-H27 -178°; O4-C5-C8-C9 -84°; hydrogen bond N7-H···O3 2.17 Å; hydrogen bond O18-H···O20 2.06 Å | 3.78

**C[C@H](C(C)(C)[C@]12CC[C@H]1COCN2)S(C)(=O)=O**

- 1: C1-C2-C3-C4 166°; C2-C3-C6-C7 -82°; C1-C2-S14-C15 46° | 0.00
- 2: C1-C2-C3-C4 -82°; C2-C3-C6-C7 -171°; C1-C2-S14-C15 43° | 0.62
- 3: C1-C2-C3-C4 156°; C2-C3-C6-C7 -80°; C1-C2-S14-C15 -64° | 0.82
- 4: C1-C2-C3-C4 157°; C2-C3-C6-C7 -85°; C1-C2-S14-C15 45° | 1.93
- 5: C1-C2-C3-C4 -59°; C2-C3-C6-C7 -81°; C1-C2-S14-C15 -50° | 3.10

**C[C@H](C(C)(C)[C@]12CC[C@@H]1COCN2)S(C)(=O)=O**

- 1: C1-C2-C3-C4 6°; C2-C3-C6-C7 -67°; C1-C2-S14-C15 -64°; hydrogen bond N13-H···O16 1.98 Å | 0.00
- 2: C1-C2-C3-C4 -142°; C2-C3-C6-C7 177°; C1-C2-S14-C15 -50° | 3.56
- 3: C1-C2-C3-C4 67°; C2-C3-C6-C7 -59°; C1-C2-S14-C15 -54°; hydrogen bond N13-H···O16 2.22 Å | 4.06
- 4: C1-C2-C3-C4 -44°; C2-C3-C6-C7 -56°; C1-C2-S14-C15 71°; C3 on C6 axial; C7 on C6 equatorial; C8 on C9 equatorial | 4.17
- 5: C1-C2-C3-C4 -151°; C2-C3-C6-C7 -63°; C1-C2-S14-C15 -47° | 4.92

**C[C@H](C(C)(C)[C@@]12CC[C@@H]1COCN2)S(C)(=O)=O**

- 1: C1-C2-C3-C4 156°; C2-C3-C6-C7 177°; C1-C2-S14-C15 -61°; hydrogen bond N13-H···O16 2.14 Å | 0.00
- 2: C1-C2-C3-C4 -180°; C2-C3-C6-C7 79°; C1-C2-S14-C15 32°; hydrogen bond N13-H···O17 2.29 Å | 0.54
- 3: C1-C2-C3-C4 69°; C2-C3-C6-C7 84°; C1-C2-S14-C15 -49°; hydrogen bond N13-H···O17 2.06 Å | 0.88
- 4: C1-C2-C3-C4 180°; C2-C3-C6-C7 77°; C1-C2-S14-C15 32°; hydrogen bond N13-H···O16 2.23 Å | 0.90
- 5: C1-C2-C3-C4 -180°; C2-C3-C6-C7 80°; C1-C2-S14-C15 -93°; hydrogen bond N13-H···O16 2.25 Å | 2.23

**N#CC[C@H](Cl)CCc1ccc([N+](=O)[O-])cc1**

- 1: C2-C3-C4-Cl5 -176°; C3-C4-C6-C7 -177°; C4-C6-C7-C8 58°; C6-C7-C8-C9 72°; C10-C11-N12-O13 0° | 0.00
- 2: C2-C3-C4-Cl5 68°; C3-C4-C6-C7 -175°; C4-C6-C7-C8 58°; C6-C7-C8-C9 -102°; C10-C11-N12-O13 179° | 0.56
- 3: C2-C3-C4-Cl5 -174°; C3-C4-C6-C7 -174°; C4-C6-C7-C8 179°; C6-C7-C8-C9 -88°; C10-C11-N12-O13 180° | 0.90
- 4: C2-C3-C4-Cl5 177°; C3-C4-C6-C7 54°; C4-C6-C7-C8 177°; C6-C7-C8-C9 -90°; C10-C11-N12-O13 1° | 1.08
- 5: C2-C3-C4-Cl5 -63°; C3-C4-C6-C7 -178°; C4-C6-C7-C8 59°; C6-C7-C8-C9 76°; C10-C11-N12-O13 -179° | 1.25